Bonds broken and formed (computed, gas phase, 298.15 K, bond dissociation enthalpies in kcal/mol, machine-learned potential, ±0.6 kcal/mol):

O=C(Cc1ccccc1)OCCl + chloromethane (CCl) -> Cc1ccc(CC(=O)OCCl)cc1 + hydrogen chloride (Cl): ΔH -9.9 kcal/mol
  broken: C-H in O=C(Cc1ccccc1)OCCl 113.0, C-Cl in chloromethane (CCl) 83.6
  formed: C-C in Cc1ccc(CC(=O)OCCl)cc1 103.5, H-Cl in hydrogen chloride (Cl) 103.0

O=C(Cc1ccco1)OCO + chlorine (ClCl) -> hydrogen chloride (Cl) + O=C(OCO)C(Cl)c1ccco1: ΔH -23.9 kcal/mol
  broken: H-C in O=C(Cc1ccco1)OCO 78.8, Cl-Cl in chlorine (ClCl) 57.8
  formed: H-Cl in hydrogen chloride (Cl) 103.0, C-Cl in O=C(OCO)C(Cl)c1ccco1 57.5